Torsional energies of N#CC[C@@H]1CCC=C[C@@H]1C=O (calculated, gas phase, the rest relaxed at each angle, atoms numbered as in the SMILES, hydrogens last, from a machine-learned potential, ±0.1 kcal/mol):

{"c8_c9_c10_o11_angle_degrees": 0, "relative_energy_kcal_per_mol": 2.6}
{"c8_c9_c10_o11_angle_degrees": 60, "relative_energy_kcal_per_mol": 3.5}
{"c8_c9_c10_o11_angle_degrees": 120, "relative_energy_kcal_per_mol": 2.4}
{"c8_c9_c10_o11_angle_degrees": 180, "relative_energy_kcal_per_mol": 2.4}
{"c8_c9_c10_o11_angle_degrees": 240, "relative_energy_kcal_per_mol": 0.0}
{"c8_c9_c10_o11_angle_degrees": 300, "relative_energy_kcal_per_mol": 2.4}